Bond strengths (calculated, isolated molecules, 298.15 K, from a machine-learned potential, ±0.02 eV)

C#CCS(=O)(=O)NCCC:

bond: radicals formed, bond dissociation enthalpy (eV)
C-C: [C]#C + [CH2]S(=O)(=O)NCCC, 5.434
C-S: C#C[CH2] + CCCN[S](=O)=O, 2.649
N-S: C#CC[S](=O)=O + CCC[NH], 3.300
C-N: C#CCS([NH])(=O)=O + [CH2]CC, 3.935
C-C: C#CCS(=O)(=O)N[CH2] + [CH2]C, 3.749
C-C: C#CCS(=O)(=O)NC[CH2] + [CH3], 3.918
C-H: [C]#CCS(=O)(=O)NCCC + [H], 5.806
C-H: C#C[CH]S(=O)(=O)NCCC + [H], 3.953
N-H: C#CCS(=O)(=O)[N]CCC + [H], 4.416
C-H: C#CCS(=O)(=O)N[CH]CC + [H], 4.103
C-H: C#CCS(=O)(=O)NC[CH]C + [H], 4.305
C-H: C#CCS(=O)(=O)NCC[CH2] + [H], 4.381

C#CCS(=O)(=O)NCCN:

C-C: [C]#C + [CH2]S(=O)(=O)NCCN, 5.425
C-S: C#C[CH2] + NCCN[S](=O)=O, 2.628
N-S: C#CC[S](=O)=O + [NH]CCN, 3.341
C-N: C#CCS([NH])(=O)=O + [CH2]CN, 4.032
C-C: C#CCS(=O)(=O)N[CH2] + [CH2]N, 3.548
C-N: C#CCS(=O)(=O)NC[CH2] + [NH2], 3.831
C-H: [C]#CCS(=O)(=O)NCCN + [H], 5.802
C-H: C#C[CH]S(=O)(=O)NCCN + [H], 3.943
N-H: C#CCS(=O)(=O)[N]CCN + [H], 4.506
C-H: C#CCS(=O)(=O)N[CH]CN + [H], 4.068
C-H: C#CCS(=O)(=O)NC[CH]N + [H], 4.052
N-H: C#CCS(=O)(=O)NCC[NH] + [H], 4.359

C#CCS(=O)(=O)NCCO:

C-C: [C]#C + [CH2]S(=O)(=O)NCCO, 5.425
C-S: C#C[CH2] + O=[S](=O)NCCO, 2.640
N-S: C#CC[S](=O)=O + [NH]CCO, 3.279
C-N: C#CCS([NH])(=O)=O + [CH2]CO, 3.990
C-C: C#CCS(=O)(=O)N[CH2] + [CH2]O, 3.695
C-O: C#CCS(=O)(=O)NC[CH2] + [OH], 4.162
C-H: [C]#CCS(=O)(=O)NCCO + [H], 5.807
C-H: C#C[CH]S(=O)(=O)NCCO + [H], 3.945
N-H: C#CCS(=O)(=O)[N]CCO + [H], 4.399
C-H: C#CCS(=O)(=O)N[CH]CO + [H], 4.185
C-H: C#CCS(=O)(=O)NC[CH]O + [H], 4.033
O-H: C#CCS(=O)(=O)NCC[O] + [H], 4.590

C#CCS(=O)(=O)NCCl:

C-C: [C]#C + [CH2]S(=O)(=O)NCCl, 5.421
C-S: C#C[CH2] + O=[S](=O)NCCl, 2.699
N-S: C#CC[S](=O)=O + [NH]CCl, 3.302
C-N: C#CCS([NH])(=O)=O + [CH2]Cl, 3.899
C-Cl: C#CCS(=O)(=O)N[CH2] + [Cl], 3.576
C-H: [C]#CCS(=O)(=O)NCCl + [H], 5.816
C-H: C#C[CH]S(=O)(=O)NCCl + [H], 3.975
N-H: C#CCS(=O)(=O)[N]CCl + [H], 4.618
C-H: C#CCS(=O)(=O)N[CH]Cl + [H], 4.238